Effects of one substituent, computed (gas phase, 298.15 K, ±1.9 kJ/mol)

Bond dissociation enthalpy

substituent,molecule,product,bond dissociation enthalpy (kJ/mol)
H,CC(N)CF,[CH3] + N[CH]CF,345
carboxy,NC(CF)CC(=O)O,N[CH]CF + [CH2]C(=O)O,331
ethyl,CCCC(N)CF,[CH2]CC + N[CH]CF,341
methoxycarbonyl,COC(=O)CC(N)CF,[CH2]C(=O)OC + N[CH]CF,332
trifluoromethyl,NC(CF)CC(F)(F)F,N[CH]CF + [CH2]C(F)(F)F,351
cyclopropyl,NC(CF)CC1CC1,N[CH]CF + [CH2]C1CC1,331
acetamido,CC(=O)NCC(N)CF,[CH2]NC(C)=O + N[CH]CF,322
aminomethyl,NCCC(N)CF,[CH2]CN + N[CH]CF,344
cyano,N#CCC(N)CF,[CH2]C#N + N[CH]CF,314
acetoxy,CC(=O)OCC(N)CF,[CH2]OC(C)=O + N[CH]CF,341
amino,NCC(N)CF,[CH2]N + N[CH]CF,315
dimethylamino,CN(C)CC(N)CF,[CH2]N(C)C + N[CH]CF,309
bromo,NC(CF)CBr,N[CH]CF + [CH2]Br,343
phenyl,NC(CF)Cc1ccccc1,N[CH]CF + [CH2]c1ccccc1,296
methoxy,COCC(N)CF,[CH2]OC + N[CH]CF,331
mercapto,NC(CF)CS,N[CH]CF + [CH2]S,318
acetyl,CC(=O)CC(N)CF,[CH2]C(C)=O + N[CH]CF,324
hydroxymethyl,NC(CF)CCO,N[CH]CF + [CH2]CO,353

Hydrogenation of the C=C bond with [H][H]

substituent,molecule,product,reaction enthalpy (kJ/mol)
fluoromethyl,FCC1C=C1C1CC1,FCC1CC1C1CC1,-203
4-(trifluoromethyl)phenyl,FC(F)(F)c1ccc(C2C=C2C2CC2)cc1,FC(F)(F)c1ccc(C2CC2C2CC2)cc1,-193
bromo,BrC1C=C1C1CC1,BrC1CC1C1CC1,-181
dihydroxyboryl,OB(O)C1C=C1C1CC1,OB(O)C1CC1C1CC1,-217
H,C1=C(C2CC2)C1,C1CC1C1CC1,-216
cyanomethyl,N#CCC1C=C1C1CC1,N#CCC1CC1C1CC1,-201